**Computed reaction thermochemistry (gas phase, 298.15 K, ±0.04 eV)**

reaction: type, ΔH (eV), Gibbs energy of reaction (eV)
COc1ccc(-c2cc(OC(F)(F)F)[nH]n2)cc1 + O[N+](=O)[O-] (nitric acid) ⇌ COc1ccc(-c2cc(OC(F)(F)F)[nH]n2)cc1[N+](=O)[O-] + O (water): nitration of the aromatic ring with nitric acid, -1.080, -1.010
COc1ccc(-c2cc(OC(F)(F)F)[nH]n2)cc1 + ClCl (chlorine) ⇌ COc1ccc(-c2cc(OC(F)(F)F)[nH]n2)cc1Cl + Cl (hydrogen chloride): chlorination of the aromatic ring, -1.197, -1.164
COc1ccc(-c2cc(OC(F)(F)F)[nH]n2)cc1 + O[N+](=O)[O-] (nitric acid) ⇌ COc1ccc(-c2n[nH]c(OC(F)(F)F)c2[N+](=O)[O-])cc1 + O (water): nitration of the aromatic ring with nitric acid, -0.917, -0.831
COc1ccc(-c2cc(OC(F)(F)F)[nH]n2)cc1 + ClCl (chlorine) ⇌ FC(F)(F)Oc1cc(-c2ccc(OCCl)cc2)n[nH]1 + Cl (hydrogen chloride): chlorination of a saturated carbon, -1.306, -1.266
COc1ccc(-c2cc(OC(F)(F)F)[nH]n2)cc1 + ClCl (chlorine) ⇌ COc1ccc(-c2n[nH]c(OC(F)(F)F)c2Cl)cc1 + Cl (hydrogen chloride): chlorination of the aromatic ring, -1.043, -1.003
COc1ccc(-c2cc(S(C)(=O)=O)[nH]n2)cc1 + O[N+](=O)[O-] (nitric acid) ⇌ COc1ccc(-c2cc(S(C)(=O)=O)[nH]n2)cc1[N+](=O)[O-] + O (water): nitration of the aromatic ring with nitric acid, -1.070, -1.004
COc1ccc(-c2cc(S(C)(=O)=O)[nH]n2)cc1 + O[N+](=O)[O-] (nitric acid) ⇌ COc1ccc(-c2n[nH]c(S(C)(=O)=O)c2[N+](=O)[O-])cc1 + O (water): nitration of the aromatic ring with nitric acid, -0.965, -0.869
COc1ccc(-c2cc(S(C)(=O)=O)[nH]n2)cc1 + ClCl (chlorine) ⇌ COc1ccc(-c2cc(S(C)(=O)=O)[nH]n2)cc1Cl + Cl (hydrogen chloride): chlorination of the aromatic ring, -1.193, -1.163
COc1ccc(-c2cc(S(C)(=O)=O)[nH]n2)cc1 + ClCl (chlorine) ⇌ COc1ccc(-c2cc(S(=O)(=O)CCl)[nH]n2)cc1 + Cl (hydrogen chloride): chlorination of a saturated carbon, -0.994, -0.960
COc1ccc(-c2cc(S(C)(=O)=O)[nH]n2)cc1 + ClCl (chlorine) ⇌ COc1ccc(-c2cc(S(C)(=O)=O)[nH]n2)c(Cl)c1 + Cl (hydrogen chloride): chlorination of the aromatic ring, -1.206, -1.165
COc1ccc(-c2cc(S(C)(=O)=O)[nH]n2)cc1 + ClCl (chlorine) ⇌ CS(=O)(=O)c1cc(-c2ccc(OCCl)cc2)n[nH]1 + Cl (hydrogen chloride): chlorination of a saturated carbon, -1.299, -1.261